Calculated conformers of C=CCNC(=S)NOc1ccccc1 (isolated molecules, atoms numbered as in the SMILES, hydrogens last, machine-learned potential, ±0.4 kJ/mol)

conformer	shape	ΔE (kJ/mol)
1	C1-C2-C3-N4 -121°; C2-C3-N4-C5 -88°; C3-N4-C5-S6 -3°; N4-C5-N7-O8 -23°; C5-N7-O8-C9 115°	0.00
2	C1-C2-C3-N4 -122°; C2-C3-N4-C5 -88°; C3-N4-C5-S6 -5°; N4-C5-N7-O8 24°; C5-N7-O8-C9 -114°	0.32
3	C1-C2-C3-N4 11°; C2-C3-N4-C5 -145°; C3-N4-C5-S6 -1°; N4-C5-N7-O8 22°; C5-N7-O8-C9 -105°	0.36
4	C1-C2-C3-N4 -118°; C2-C3-N4-C5 -158°; C3-N4-C5-S6 1°; N4-C5-N7-O8 24°; C5-N7-O8-C9 -116°	0.84